Isomers of C7H14FNO2, computed (gas phase, 298.15 K, ±0.009 eV)

| isomer | ΔH relative to the lowest isomer listed (eV) |
| --- | --- |
| COCC/N=C(\CCF)OC | 0.000 |
| COCC/N=C(/CCF)OC | 0.207 |